## Computed bond strengths of CCC(=O)NCCN (isolated molecules, 298.15 K, ±1.9 kJ/mol)

bond	radicals formed	bond dissociation enthalpy (kJ/mol)
C-C	methyl radical, [CH3] + [CH2]C(=O)NCCN	361
C-C	ethyl radical, [CH2]C + NCCN[C]=O	364
C-N	CC[C]=O + [NH]CCN	404
C-N	CCC([NH])=O + [CH2]CN	407
C-C	[CH2]NC(=O)CC + [CH2]N	325
C-N	[CH2]CNC(=O)CC + amino radical, [NH2]	368
C-H	[CH2]CC(=O)NCCN + hydrogen atom, [H]	425
C-H	C[CH]C(=O)NCCN + hydrogen atom, [H]	391
N-H	CCC(=O)[N]CCN + hydrogen atom, [H]	449
C-H	CCC(=O)N[CH]CN + hydrogen atom, [H]	386
C-H	CCC(=O)NC[CH]N + hydrogen atom, [H]	382
N-H	CCC(=O)NCC[NH] + hydrogen atom, [H]	418